Electron affinities of radicals (computed, gas phase, 298.15 K, machine-learned potential, ±0.5 kcal/mol)

{"radical": "[NH]C1CCC(O)C1", "anion": "[NH-]C1CCC(O)C1", "electron_affinity_kcal_per_mol": 34.3}
{"radical": "NC1CCC([O])C1", "anion": "NC1CCC([O-])C1", "electron_affinity_kcal_per_mol": 49.2}
{"radical": "NCC1CC[C](C(=O)O)C1", "anion": "NCC1CC[C-](C(=O)O)C1", "electron_affinity_kcal_per_mol": 36.0}
{"radical": "NCC1CCC(C([O])=O)C1", "anion": "NCC1CCC(C(=O)[O-])C1", "electron_affinity_kcal_per_mol": 80.4}
{"radical": "[NH]CC1CCC([N+](=O)[O-])C1", "anion": "[NH-]CC1CCC([N+](=O)[O-])C1", "electron_affinity_kcal_per_mol": 30.9}
{"radical": "[O]C(=O)C1CCC(C(=O)O)C1", "anion": "O=C([O-])C1CCC(C(=O)O)C1", "electron_affinity_kcal_per_mol": 99.5}
{"radical": "O=C(O)[C]1CCC(C(=O)O)C1", "anion": "O=C(O)[C-]1CCC(C(=O)O)C1", "electron_affinity_kcal_per_mol": 47.2}
{"radical": "[O]C(=O)C1CCC(c2ccccc2)C1", "anion": "O=C([O-])C1CCC(c2ccccc2)C1", "electron_affinity_kcal_per_mol": 82.9}
{"radical": "O=C(O)[C]1CCC(c2ccccc2)C1", "anion": "O=C(O)[C-]1CCC(c2ccccc2)C1", "electron_affinity_kcal_per_mol": 36.4}
{"radical": "[O]CC1CCC([N+](=O)[O-])C1", "anion": "O=[N+]([O-])C1CCC(C[O-])C1", "electron_affinity_kcal_per_mol": 56.4}
{"radical": "[O]C1CCC([N+](=O)[O-])C1", "anion": "O=[N+]([O-])C1CCC([O-])C1", "electron_affinity_kcal_per_mol": 57.9}